Geometry and vibrations (computed, isolated molecules, Å, at the energy minimum):

**C=C(/C=C/[SiH3])OC(C)=O, C6H10O2Si**

Vibrational wavenumbers, cm⁻¹: 15, 63, 88, 97, 122, 154, 182, 221, 252, 360, 446, 510, 532, 589, 635, 660, 686, 723, 829, 844, 860, 892, 948, 955, 961, 975, 978, 1013, 1049, 1070, 1220, 1246, 1327, 1330, 1409, 1431, 1480, 1488, 1626, 1684, 1827, 2246, 2249, 2253, 3067, 3142, 3148, 3157, 3182, 3184, 3290
Zero-point energy: 375.0 kJ/mol
Entropy at 298.15 K (vibrations below 60 cm^-1 counted as 60): 441.1 J/(mol K)
Rotational constants (GHz): 2.683, 0.619, 0.525

19
C=C(/C=C/[SiH3])OC(C)=O
H 1.046 1.255 -0.067
C 0.405 1.493 0.775
C 1.137 -1.781 -2.476
Si 0.761 2.965 1.840
C -0.646 0.686 0.999
H 0.733 4.208 1.043
C -2.046 -1.263 0.480
O -0.091 -2.925 -0.753
H -2.301 -2.129 -0.106
H -0.267 3.037 2.897
H 1.397 -2.770 -2.833
H -1.322 0.881 1.824
H -2.650 -1.017 1.341
O -0.166 -0.659 -0.893
C 0.231 -1.904 -1.288
H 2.096 2.857 2.461
C -0.997 -0.484 0.204
H 0.642 -1.211 -3.259
H 2.037 -1.239 -2.190

**C=C(/C=C\[SiH3])c1ccc(F)cc1, C10H11FSi**

Vibrational wavenumbers, cm⁻¹: 32, 52, 93, 122, 166, 168, 259, 268, 340, 378, 403, 425, 447, 497, 531, 592, 641, 652, 672, 702, 718, 757, 796, 811, 832, 851, 862, 926, 944, 952, 956, 966, 978, 981, 1016, 1034, 1112, 1121, 1179, 1199, 1267, 1295, 1321, 1329, 1401, 1433, 1451, 1552, 1632, 1633, 1657, 1664, 2240, 2248, 2263, 3118, 3139, 3150, 3190, 3194, 3217, 3217, 3242
Zero-point energy: 456.3 kJ/mol
Entropy at 298.15 K (vibrations below 60 cm^-1 counted as 60): 450.0 J/(mol K)
Rotational constants (GHz): 2.234, 0.351, 0.327

23
C=C(/C=C\[SiH3])c1ccc(F)cc1
H 0.210 -0.109 -2.358
C 0.645 0.587 0.290
H -3.160 -3.327 -1.421
C 1.590 -0.441 0.250
C -0.616 -0.331 -1.688
C 0.942 1.737 1.027
H 0.238 2.558 1.040
C -1.775 1.000 0.012
H 1.377 -1.338 -0.317
Si -2.883 -1.948 -0.970
H -1.371 -1.732 -3.006
C 3.040 0.807 1.668
H -2.493 -1.965 0.452
C 2.137 1.855 1.723
H -4.132 -1.172 -1.112
C -0.637 0.444 -0.434
H -1.813 1.529 0.953
H 2.380 2.742 2.288
C 2.791 -0.342 0.942
F 4.199 0.916 2.335
H -2.685 0.942 -0.568
C -1.508 -1.275 -2.031
H 3.523 -1.136 0.926

**C=C(/C=C/[Si](C)(C)C)C(C)C, C10H20Si**

Vibrational wavenumbers, cm⁻¹: 26, 54, 83, 91, 151, 154, 165, 170, 176, 186, 192, 218, 227, 248, 286, 298, 305, 337, 387, 459, 547, 593, 630, 675, 699, 701, 710, 737, 766, 767, 797, 848, 864, 864, 893, 918, 925, 937, 978, 987, 1019, 1118, 1141, 1186, 1237, 1286, 1286, 1287, 1294, 1337, 1344, 1395, 1410, 1417, 1449, 1458, 1460, 1462, 1470, 1471, 1479, 1495, 1499, 1512, 1523, 1622, 1669, 3026, 3027, 3028, 3029, 3032, 3036, 3104, 3107, 3109, 3110, 3111, 3113, 3114, 3115, 3115, 3119, 3124, 3125, 3151, 3243
Zero-point energy: 713.6 kJ/mol
Entropy at 298.15 K (vibrations below 60 cm^-1 counted as 60): 521.4 J/(mol K)
Rotational constants (GHz): 1.645, 0.414, 0.386

31
C=C(/C=C/[Si](C)(C)C)C(C)C
H -0.824 -1.158 1.168
H -3.588 2.758 -0.130
H 0.450 -3.333 0.685
H 4.264 -1.386 0.955
C -2.558 3.051 0.077
H -2.348 3.942 -0.514
H 1.078 -2.565 2.145
H 3.196 -2.715 -1.582
H -1.556 2.454 -2.405
H 2.699 -1.154 -2.230
H -1.066 0.788 -2.077
H -2.482 3.312 1.132
C 2.379 -1.992 -1.610
H -2.884 -0.485 1.853
C -1.722 0.702 0.557
H -2.765 1.244 -1.965
H 1.528 -2.465 -2.101
H 3.225 -0.347 1.936
Si 1.932 -1.422 0.114
C -0.615 -0.263 0.589
C -1.745 1.583 -1.778
H 3.790 0.204 0.360
H -0.571 2.324 -0.148
H 2.109 -3.632 1.195
C -2.821 0.429 1.278
H 0.782 0.764 -0.573
C -1.585 1.941 -0.297
C 3.443 -0.668 0.916
C 1.331 -2.869 1.129
C 0.589 -0.139 0.001
H -3.667 1.098 1.319

**C=C(/C=C\[Si](C)(C)C)C(C)C, C10H20Si**

Vibrational wavenumbers, cm⁻¹: 31, 52, 56, 114, 130, 145, 157, 170, 177, 207, 216, 220, 240, 244, 280, 301, 337, 362, 406, 470, 533, 590, 629, 677, 682, 700, 702, 722, 768, 775, 799, 826, 864, 865, 878, 919, 923, 932, 972, 977, 1014, 1119, 1139, 1181, 1214, 1247, 1284, 1286, 1294, 1334, 1382, 1401, 1408, 1418, 1448, 1456, 1461, 1462, 1468, 1472, 1479, 1495, 1500, 1510, 1521, 1637, 1678, 3003, 3025, 3027, 3029, 3032, 3035, 3084, 3105, 3106, 3107, 3107, 3108, 3110, 3111, 3117, 3119, 3120, 3130, 3157, 3245
Zero-point energy: 713.2 kJ/mol
Entropy at 298.15 K (vibrations below 60 cm^-1 counted as 60): 519.3 J/(mol K)
Rotational constants (GHz): 1.642, 0.508, 0.486

31
C=C(/C=C\[Si](C)(C)C)C(C)C
H -0.755 -1.719 2.138
H -0.767 0.071 3.545
H 1.719 -0.341 0.774
Si 1.137 -0.464 -1.645
H -0.759 2.428 0.612
H -0.684 -2.158 0.345
C 2.051 0.152 -0.137
H 1.048 -2.851 -0.929
H -1.129 2.879 2.280
H -2.737 1.188 1.499
C 1.365 -2.313 -1.822
H 1.748 1.441 -3.115
H -2.531 0.581 -0.858
H 2.929 0.140 -3.252
H -2.435 -0.474 3.338
C -0.796 2.064 1.638
H 1.374 0.008 -4.071
C 1.864 0.358 -3.161
C -1.553 0.152 -0.644
C -0.671 0.024 -1.650
H 0.217 1.788 1.934
C -1.728 0.858 1.773
C -0.896 -1.424 1.108
H -1.050 0.326 -2.626
H 0.795 -2.699 -2.668
C -1.347 -0.210 0.772
C -1.761 0.373 3.214
H -2.096 1.176 3.869
H 3.120 -0.034 -0.257
H 2.417 -2.546 -1.995
H 1.911 1.227 -0.010

**C=C(/C=C/[Si](C)(C)C)C1CC1, C10H18Si**

Vibrational wavenumbers, cm⁻¹: 26, 50, 73, 88, 149, 152, 165, 171, 175, 186, 191, 216, 240, 286, 300, 321, 438, 537, 580, 630, 675, 693, 701, 704, 732, 757, 766, 795, 808, 842, 850, 864, 865, 893, 920, 932, 956, 989, 1017, 1053, 1082, 1119, 1137, 1203, 1213, 1234, 1286, 1286, 1290, 1294, 1334, 1415, 1457, 1458, 1461, 1462, 1470, 1471, 1472, 1479, 1516, 1624, 1673, 3026, 3027, 3028, 3108, 3109, 3110, 3112, 3113, 3114, 3115, 3128, 3144, 3149, 3150, 3155, 3232, 3241, 3246
Zero-point energy: 655.1 kJ/mol
Entropy at 298.15 K (vibrations below 60 cm^-1 counted as 60): 507.2 J/(mol K)
Rotational constants (GHz): 1.691, 0.430, 0.391

29
C=C(/C=C/[Si](C)(C)C)C1CC1
C 0.361 -0.088 -3.175
H -1.115 0.804 3.418
C -0.139 -1.722 1.253
Si 0.454 1.166 -1.794
C -0.048 -0.931 2.508
H 0.008 -1.645 -0.901
H -0.610 -0.584 -3.199
C 0.039 -1.012 -0.018
H -1.877 1.983 -2.020
C 2.117 2.019 -1.820
H -0.491 -3.605 2.160
H -0.246 -1.188 4.700
H -0.445 -3.584 0.312
C -1.260 -0.180 2.997
H 2.929 1.301 -1.700
H -2.170 -0.311 2.432
H -0.874 3.170 -1.190
H 1.130 -0.855 -3.075
C -0.372 -3.043 1.246
H 2.195 2.748 -1.012
C -0.745 -1.368 3.761
H -1.334 -2.271 3.725
H -0.764 2.997 -2.941
H 0.895 -0.417 2.645
H 2.272 2.549 -2.762
H 0.506 0.403 -4.139
C 0.230 0.312 -0.158
H 0.244 0.906 0.754
C -0.890 2.447 -2.007

**C=C(/C=C\[Si](C)(C)C)C1CC1, C10H18Si**

Vibrational wavenumbers, cm⁻¹: 20, 36, 52, 112, 124, 146, 150, 169, 179, 192, 205, 216, 240, 261, 319, 417, 453, 486, 591, 659, 677, 678, 698, 701, 708, 767, 770, 787, 803, 831, 840, 863, 865, 879, 924, 924, 943, 981, 1014, 1051, 1082, 1120, 1136, 1195, 1204, 1215, 1251, 1284, 1285, 1293, 1388, 1423, 1447, 1457, 1462, 1463, 1468, 1472, 1472, 1480, 1514, 1636, 1681, 3025, 3028, 3028, 3091, 3105, 3106, 3108, 3110, 3116, 3122, 3127, 3144, 3148, 3151, 3156, 3234, 3242, 3248
Zero-point energy: 654.6 kJ/mol
Entropy at 298.15 K (vibrations below 60 cm^-1 counted as 60): 505.9 J/(mol K)
Rotational constants (GHz): 1.912, 0.468, 0.457

29
C=C(/C=C\[Si](C)(C)C)C1CC1
H -1.837 -3.071 2.628
H 1.248 -2.812 2.775
Si 0.074 1.338 -1.492
H 1.378 1.997 -3.498
C -0.939 -2.476 2.667
C 0.376 1.603 -3.319
H 0.284 0.667 -3.872
H -0.393 3.730 -1.103
H -2.384 1.361 -1.677
C -0.305 -2.092 1.365
C 0.123 0.295 1.929
H 2.142 -1.508 0.163
H 0.686 1.206 1.787
H 0.337 -4.153 1.936
C -1.653 0.666 -1.259
H -0.622 0.277 2.712
H -0.039 2.924 0.424
H -0.339 2.311 -3.740
H -1.768 -0.289 -1.775
C 0.362 -0.778 1.167
C 1.369 -0.745 0.087
H 1.275 3.351 -0.674
H -0.898 -1.766 3.479
H 2.210 -0.022 -1.645
C 1.374 0.099 -0.958
C 0.248 2.986 -0.625
H -0.769 -2.492 0.472
H -1.893 0.513 -0.208
C 0.354 -3.121 2.252